Bond lengths and angles, calculated (gas phase, atoms numbered as in the SMILES, hydrogens last)

CSc1onnc1C(=O)OC(O)(O)S[C@@H]1CC[C@@H]2OCCC[C@H]21:

bond     length (Å)
C1-S2    1.805
S2-C3    1.718
C3:O4    1.310
O4:N5    1.539
N5:N6    1.230
N6:C7    1.371
C7-C8    1.451
C8=O9    1.216
C8-O10   1.334
O10-C11  1.473
C11-O12  1.365
C11-O13  1.360
C11-S14  1.809
S14-C15  1.814
C15-C16  1.550
C16-C17  1.550
C17-C18  1.517
C18-O19  1.408
O19-C20  1.423
C20-C21  1.525
C21-C22  1.531
C22-C23  1.514
C7:C3    1.381
C23-C15  1.521
C23-C18  1.521
C1-H24   1.085
C1-H25   1.087
C1-H26   1.085
O12-H27  0.972
O13-H28  0.965
C15-H29  1.090
C16-H30  1.088
C16-H31  1.088
C17-H32  1.090
C17-H33  1.087
C18-H34  1.103
C20-H35  1.088
C20-H36  1.098
C21-H37  1.092
C21-H38  1.092
C22-H39  1.092
C22-H40  1.096
C23-H41  1.098

angle       value (degrees)
C1-S2-C3    99.5
S2-C3-O4    121.6
S2-C3-C7    128.7
O4-C3-C7    109.7
C3-O4-N5    104.4
O4-N5-N6    106.1
N5-N6-C7    113.0
N6-C7-C8    126.4
N6-C7-C3    106.7
C8-C7-C3    126.8
C7-C8-O9    121.2
C7-C8-O10   113.1
O9-C8-O10   125.7
C8-O10-C11  117.9

CSc1onnc1C(=O)OC(O)(O)S[C@@H]1CC[C@H]2OCCC[C@@H]21:

bond     length (Å)
C1-S2    1.804
S2-C3    1.723
C3:O4    1.309
O4:N5    1.550
N5:N6    1.225
N6:C7    1.372
C7-C8    1.454
C8=O9    1.211
C8-O10   1.344
O10-C11  1.465
C11-O12  1.354
C11-O13  1.363
C11-S14  1.849
S14-C15  1.817
C15-C16  1.562
C16-C17  1.538
C17-C18  1.512
C18-O19  1.408
O19-C20  1.423
C20-C21  1.523
C21-C22  1.530
C22-C23  1.516
C7:C3    1.383
C23-C15  1.534
C23-C18  1.522
C1-H24   1.085
C1-H25   1.087
C1-H26   1.085
O12-H27  0.973
O13-H28  0.960
C15-H29  1.086
C16-H30  1.090
C16-H31  1.087
C17-H32  1.091
C17-H33  1.088
C18-H34  1.103
C20-H35  1.098
C20-H36  1.088
C21-H37  1.091
C21-H38  1.092
C22-H39  1.089
C22-H40  1.093
C23-H41  1.097

angle       value (degrees)
C1-S2-C3    99.5
S2-C3-O4    120.4
S2-C3-C7    129.7
O4-C3-C7    110.0
C3-O4-N5    104.2
O4-N5-N6    105.9
N5-N6-C7    113.4
N6-C7-C8    122.6
N6-C7-C3    106.6
C8-C7-C3    130.8
C7-C8-O9    124.8
C7-C8-O10   110.0
O9-C8-O10   125.1
C8-O10-C11  117.8

CSc1onnc1C(=O)OC(O)(O)S[C@@H]1CC[C@H]2OCCC[C@H]21:

bond     length (Å)
C1-S2    1.804
S2-C3    1.724
C3:O4    1.310
O4:N5    1.548
N5:N6    1.225
N6:C7    1.373
C7-C8    1.456
C8=O9    1.208
C8-O10   1.346
O10-C11  1.472
C11-O12  1.365
C11-O13  1.361
C11-S14  1.812
S14-C15  1.823
C15-C16  1.533
C16-C17  1.525
C17-C18  1.518
C18-O19  1.419
O19-C20  1.420
C20-C21  1.536
C21-C22  1.522
C22-C23  1.528
C7:C3    1.383
C23-C15  1.548
C23-C18  1.551
C1-H24   1.085
C1-H25   1.085
C1-H26   1.087
O12-H27  0.973
O13-H28  0.965
C15-H29  1.088
C16-H30  1.086
C16-H31  1.092
C17-H32  1.092
C17-H33  1.088
C18-H34  1.096
C20-H35  1.095
C20-H36  1.088
C21-H37  1.089
C21-H38  1.092
C22-H39  1.093
C22-H40  1.091
C23-H41  1.093

angle       value (degrees)
C1-S2-C3    99.6
S2-C3-O4    120.3
S2-C3-C7    129.7
O4-C3-C7    110.0
C3-O4-N5    104.2
O4-N5-N6    105.9
N5-N6-C7    113.4
N6-C7-C8    122.6
N6-C7-C3    106.5
C8-C7-C3    130.8
C7-C8-O9    124.7
C7-C8-O10   109.9
O9-C8-O10   125.4
C8-O10-C11  118.1

CSc1onnc1[Si](C)(C)C:

bond     length (Å)
C1-S2    1.803
S2-C3    1.734
C3:O4    1.328
O4:N5    1.471
N5:N6    1.243
N6:C7    1.390
C7-Si8   1.868
Si8-C9   1.864
Si8-C10  1.862
Si8-C11  1.862
C7:C3    1.372
C1-H12   1.085
C1-H13   1.087
C1-H14   1.085
C9-H15   1.091
C9-H16   1.091
C9-H17   1.091
C10-H18  1.090
C10-H19  1.091
C10-H20  1.090
C11-H21  1.090
C11-H22  1.091
C11-H23  1.090

angle       value (degrees)
C1-S2-C3    100.3
S2-C3-O4    119.0
S2-C3-C7    130.4
O4-C3-C7    110.6
C3-O4-N5    105.1
O4-N5-N6    106.9
N5-N6-C7    113.1
N6-C7-Si8   120.7
N6-C7-C3    104.2
Si8-C7-C3   135.1
C7-Si8-C9   108.7
C7-Si8-C10  107.7
C7-Si8-C11  108.0
C9-Si8-C10  111.0